Vibrations of c1cc2c(cn1)ncc1nccnc12, C10H6N4, computed (gas phase, harmonic)

Frequencies (harmonic, cm-1): 96, 119, 225, 234, 251, 406, 417, 441, 464, 504, 532, 570, 570, 634, 641, 716, 765, 766, 843, 857, 867, 888, 921, 952, 968, 998, 1002, 1036, 1059, 1074, 1162, 1177, 1226, 1241, 1301, 1309, 1317, 1371, 1399, 1413, 1464, 1483, 1494, 1543, 1597, 1620, 1627, 1652, 3170, 3175, 3181, 3188, 3191, 3218
Zero-point energy: 385 kJ/mol
Entropy at 298.15 K (vibrations below 60 cm^-1 counted as 60): 391.8 J/(mol K)
Rotational constants (GHz): 1.709, 0.578, 0.432